# H2 on small clusters, the lowest of 8 relaxations from just above the surface (±0.6 kcal/mol), calculated

on,energy gained (kcal/mol),outcome
a flake of graphene (C54H18),1.2,stays whole
block of (MgO)36,1.2,stays whole
block of (LiF)36,1.0,stays whole
block of (CaO)36,1.6,stays whole
block of (NaCl)36,1.4,stays whole